Bonds broken and formed (calculated, isolated molecules, 298.15 K, bond dissociation enthalpies in kJ/mol, machine-learned potential, ±2 kJ/mol)

CS(=O)(=O)c1ncccc1CN + ammonia, N → CS(=O)(=O)c1ncccc1N + methylamine, CN; broken C-C in CS(=O)(=O)c1ncccc1CN 416, N-H in ammonia, N 449; formed C-N in CS(=O)(=O)c1ncccc1N 460, C-H in methylamine, CN 388; ΔH 865 - 848 = 17 kJ/mol

N#CC1CCN(C#N)C1 + hydrogen peroxide, OO → N#CO + N#CN1CCC(O)C1; broken C-C in N#CC1CCN(C#N)C1 485, O-O in hydrogen peroxide, OO 210; formed C-O in N#CO 492, C-O in N#CN1CCC(O)C1 394; ΔH 695 - 886 = -191 kJ/mol